Calculated electron affinities of radicals (isolated molecules, 298.15 K, ±3 kJ/mol):

radical	anion	electron affinity (kJ/mol)
CN(C)C1CC[C](C(=O)O)CC1C(C)(C)C	CN(C)C1CC[C-](C(=O)O)CC1C(C)(C)C	161.6
CN(C)C1CCC(C([O])=O)CC1C(C)(C)C	CN(C)C1CCC(C(=O)[O-])CC1C(C)(C)C	340.0
C=CC(OC=CC[O])P(C)C	C=CC(OC=CC[O-])P(C)C	191.0